Conformers, computed (isolated molecules, atoms numbered as in the SMILES, hydrogens last, ±0.004 eV)

CC(C)c1c(C(F)F)cnc2c1cc(Cl)n2P(C)C

| conformer | shape | energy above the lowest (eV) |
| --- | --- | --- |
| 1 | C1-C2-C4-C5 118°; C4-C5-C6-F7 -60°; C14-N16-P17-C18 129° | 0.000 |
| 2 | C1-C2-C4-C5 115°; C4-C5-C6-F7 -69°; C14-N16-P17-C18 -129° | 0.036 |
| 3 | C1-C2-C4-C5 -38°; C4-C5-C6-F7 -179°; C14-N16-P17-C18 129° | 0.116 |

CC(C)c1c(C(N)=O)cc(NN)c2nc(N)cnc12

| conformer | shape | energy above the lowest (eV) |
| --- | --- | --- |
| 1 | C1-C2-C4-C5 113°; C4-C5-C6-N7 126°; C5-C6-N7-H27 -175°; C9-C10-N11-N12 -25°; C10-N11-N12-H31 -35° | 0.000 |
| 2 | C1-C2-C4-C5 112°; C4-C5-C6-N7 130°; C5-C6-N7-H27 -178°; C9-C10-N11-N12 -24°; C10-N11-N12-H31 -92° | 0.029 |
| 3 | C1-C2-C4-C5 113°; C4-C5-C6-N7 130°; C5-C6-N7-H27 -178°; C9-C10-N11-N12 26°; C10-N11-N12-H31 -146° | 0.036 |
| 4 | C1-C2-C4-C5 117°; C4-C5-C6-N7 -69°; C5-C6-N7-H27 -5°; C9-C10-N11-N12 23°; C10-N11-N12-H31 92° | 0.061 |
| 5 | C1-C2-C4-C5 35°; C4-C5-C6-N7 71°; C5-C6-N7-H27 173°; C9-C10-N11-N12 23°; C10-N11-N12-H31 35° | 0.069 |

CC(C)c1c(CCO)coc1C#Cc1ccc(Br)cc1

| conformer | shape | energy above the lowest (eV) |
| --- | --- | --- |
| 1 | C1-C2-C4-C5 115°; C4-C5-C6-C7 -76°; C5-C6-C7-O8 -62°; C6-C7-O8-H32 55° | 0.000 |
| 2 | C1-C2-C4-C5 112°; C4-C5-C6-C7 88°; C5-C6-C7-O8 -59°; C6-C7-O8-H32 64° | 0.030 |
| 3 | C1-C2-C4-C5 68°; C4-C5-C6-C7 93°; C5-C6-C7-O8 62°; C6-C7-O8-H32 -61° | 0.034 |
| 4 | C1-C2-C4-C5 120°; C4-C5-C6-C7 73°; C5-C6-C7-O8 -176°; C6-C7-O8-H32 -66° | 0.061 |
| 5 | C1-C2-C4-C5 -117°; C4-C5-C6-C7 -79°; C5-C6-C7-O8 -68°; C6-C7-O8-H32 174° | 0.076 |

CC(C)c1c(CO)cccc1NO

| conformer | shape | energy above the lowest (eV) |
| --- | --- | --- |
| 1 | C1-C2-C4-C5 121°; C4-C5-C6-O7 65°; C5-C6-O7-H23 53°; C10-C11-N12-O13 29°; C11-N12-O13-H28 -122° | 0.000 |
| 2 | C1-C2-C4-C5 -108°; C4-C5-C6-O7 67°; C5-C6-O7-H23 177°; C10-C11-N12-O13 27°; C11-N12-O13-H28 -123° | 0.057 |
| 3 | C1-C2-C4-C5 -121°; C4-C5-C6-O7 177°; C5-C6-O7-H23 -66°; C10-C11-N12-O13 -28°; C11-N12-O13-H28 122° | 0.081 |

CC(C)c1c(Cl)cc(Cc2cn[nH]c2)cc1NOB(O)O

| conformer | shape | energy above the lowest (eV) |
| --- | --- | --- |
| 1 | C1-C2-C4-C5 109°; C7-C8-C9-C10 142°; C8-C9-C10-C11 96°; C15-C16-N17-O18 -28°; C16-N17-O18-B19 115° | 0.000 |
| 2 | C1-C2-C4-C5 61°; C7-C8-C9-C10 89°; C8-C9-C10-C11 -179°; C15-C16-N17-O18 15°; C16-N17-O18-B19 -118° | 0.011 |
| 3 | C1-C2-C4-C5 67°; C7-C8-C9-C10 54°; C8-C9-C10-C11 -133°; C15-C16-N17-O18 -14°; C16-N17-O18-B19 118° | 0.053 |
| 4 | C1-C2-C4-C5 -62°; C7-C8-C9-C10 148°; C8-C9-C10-C11 -53°; C15-C16-N17-O18 -6°; C16-N17-O18-B19 80° | 0.237 |
| 5 | C1-C2-C4-C5 108°; C7-C8-C9-C10 82°; C8-C9-C10-C11 55°; C15-C16-N17-O18 13°; C16-N17-O18-B19 -134° | 0.311 |

CC(C)c1c(F)cc([C@@H](O)[C@@H]2CC[C@@H]3CCCC[C@@H]3C2)cc1NN

| conformer | shape | energy above the lowest (eV) |
| --- | --- | --- |
| 1 | C1-C2-C4-C5 -67°; C7-C8-C9-O10 112°; C8-C9-O10-H34 37°; C8-C9-C11-C12 179°; C21-C22-N23-N24 16°; C9 on C11 equatorial; C15 on C14 axial; C18 on C19 equatorial; C13 on C14 equatorial; C20 on C19 axial | 0.000 |
| 2 | C1-C2-C4-C5 -120°; C7-C8-C9-O10 -25°; C8-C9-O10-H34 -56°; C8-C9-C11-C12 -61°; C21-C22-N23-N24 -24° | 0.190 |
| 3 | C1-C2-C4-C5 -112°; C7-C8-C9-O10 -21°; C8-C9-O10-H34 -58°; C8-C9-C11-C12 -66°; C21-C22-N23-N24 24° | 0.198 |
| 4 | C1-C2-C4-C5 59°; C7-C8-C9-O10 -48°; C8-C9-O10-H34 173°; C8-C9-C11-C12 174°; C21-C22-N23-N24 21° | 0.209 |
| 5 | C1-C2-C4-C5 119°; C7-C8-C9-O10 -50°; C8-C9-O10-H34 -47°; C8-C9-C11-C12 -174°; C21-C22-N23-N24 25° | 0.302 |